## Geometry and vibrations, calculated (gas phase, Å, at the energy minimum)

### O=CC/C=N/CO, C4H7NO2

14
C4H7NO2
C 1.4334 0.6485 0.3511
H -1.9467 -1.6180 -0.9617
O -2.6318 0.1661 -1.7532
H -0.5736 0.2639 1.2091
O 1.7579 -0.9962 2.0682
H -2.3850 -0.3191 0.1765
C 2.2239 -0.1314 1.3685
C 0.0017 0.2304 0.2800
N -0.5121 -0.1500 -0.8141
C -1.9078 -0.5409 -0.7809
H 3.2907 0.1406 1.4460
H 1.5112 1.7064 0.6236
H 1.9037 0.5394 -0.6273
H -2.1654 0.0604 -2.5859

Frequencies (harmonic, cm-1): 41, 94, 118, 135, 245, 293, 336, 469, 549, 712, 726, 895, 926, 1025, 1052, 1078, 1119, 1135, 1231, 1255, 1333, 1376, 1397, 1420, 1441, 1448, 1526, 1732, 1781, 2941, 3017, 3027, 3050, 3068, 3094, 3832
Zero-point energy: 69.9 kcal/mol
Entropy at 298.15 K (vibrations below 60 cm^-1 counted as 60): 371.6 J/(mol K)
Rotational constants (GHz): 9.381, 1.054, 0.981

### O=CC/C=N\CO, C4H7NO2

14
C4H7NO2
C 0.3134 1.7164 -0.6317
N 0.2805 0.5350 -1.4636
H 1.1107 2.3389 -1.0319
C -1.0153 -1.1703 0.9532
O -1.4790 -0.1903 1.4934
O 0.5672 1.5900 0.7420
H -0.2196 1.2233 1.1680
H 0.7004 -2.2558 0.3108
C 0.3186 -0.6644 -1.0620
H 1.0468 -0.6334 0.9729
H 0.2736 -1.4225 -1.8407
H -1.6334 -2.0755 0.8483
H -0.6346 2.2282 -0.8183
C 0.3706 -1.2196 0.3595

Frequencies (harmonic, cm-1): 75, 111, 186, 237, 252, 387, 458, 545, 691, 713, 823, 862, 933, 999, 1033, 1045, 1082, 1111, 1222, 1291, 1297, 1404, 1420, 1435, 1452, 1481, 1491, 1717, 1761, 2970, 3034, 3081, 3102, 3110, 3164, 3692
Zero-point energy: 71.0 kcal/mol
Entropy at 298.15 K (vibrations below 60 cm^-1 counted as 60): 352.4 J/(mol K)
Rotational constants (GHz): 3.810, 2.383, 1.742